Tautomeric equilibria (calculated, isolated molecules, 298.15 K, ±0.4 kcal/mol):

tautomer A: tautomer B | ΔH (A to B) (kcal/mol) | ΔG (A to B) (kcal/mol) | B at equilibrium (%)
- CCC=C(O)NCCC: CCCNC(=O)CCC | -25.6 | -25.2 | >99
- CCCN=C(O)CCC: CCCNC(=O)CCC | -14.7 | -14.8 | >99
- CCCNC(O)=CS: CCCNC(=O)CS | -19.3 | -19.9 | >99
- CCCNC(O)C=S: CCCNC(=O)CS | -30.7 | -31.2 | >99
- CCCN=C(O)CS: CCCNC(=O)CS | -14.7 | -14.9 | >99